Computed conformers of NC/C=C\C=N/CF (gas phase, atoms numbered as in the SMILES, hydrogens last, from a machine-learned potential, ±0.4 kJ/mol)

| conformer | shape | ΔE (kJ/mol) |
| --- | --- | --- |
| 1 | H9-N1-C2-C3 -68°; N1-C2-C3-C4 128°; C3-C4-C5-N6 177°; C5-N6-C7-F8 -1° | 0.00 |
| 2 | H9-N1-C2-C3 55°; N1-C2-C3-C4 -120°; C3-C4-C5-N6 -176°; C5-N6-C7-F8 -2° | 0.40 |
| 3 | H9-N1-C2-C3 173°; N1-C2-C3-C4 128°; C3-C4-C5-N6 179°; C5-N6-C7-F8 179° | 1.17 |